Calculated bond dissociation enthalpies of CC(=O)N=CC1CO1 (gas phase, 298.15 K, from a machine-learned potential, ±1.9 kJ/mol)

| bond | radicals formed | bond dissociation enthalpy (kJ/mol) |
| --- | --- | --- |
| C-H | CC(=O)N=CC1[CH]O1 + [H] | 436 |
| C-H | CC(=O)N=[C]C1CO1 + [H] | 417 |
| C-C | [CH]=NC(C)=O + [CH]1CO1 | 408 |
| C-H | [CH2]C(=O)N=CC1CO1 + [H] | 405 |
| C-H | CC(=O)N=C[C]1CO1 + [H] | 391 |
| C-N | C[C]=O + [N]=CC1CO1 | 324 |
| C-C | [CH3] + O=[C]N=CC1CO1 | 306 |